Distorted molecules, calculated positions (Å) and forces (eV/Å, ±0.009). Atoms in the order of the SMILES, hydrogens last

OCC/C=C\[C@@H]1C[C@@H]1O

Energy above the relaxed shape: 0.385 eV

O1: at (0.015, 2.090, 0.761); force (1.210, -1.736, -1.075)
C2: at (1.226, 2.142, -0.071); force (-0.837, 1.402, 1.213)
C3: at (1.533, 0.759, -0.523); force (1.211, 0.175, -0.996)
C4: at (0.478, 0.253, -1.443); force (0.312, -0.177, -0.708)
C5: at (-0.288, -0.815, -1.211); force (-0.561, 1.130, -2.319)
C6: at (-0.243, -1.598, -0.035); force (0.077, -2.027, 3.023)
C7: at (-1.439, -2.389, 0.469); force (-1.748, 0.188, -1.812)
C8: at (-1.051, -1.186, 1.203); force (-0.163, 1.167, -0.564)
O9: at (-1.842, -0.037, 1.076); force (-1.574, -2.365, 0.444)
H10: at (-0.210, 2.951, 1.020); force (-0.379, 1.686, 0.463)
H11: at (1.059, 2.868, -0.883); force (-0.013, -0.531, -0.027)
H12: at (2.032, 2.564, 0.541); force (-0.001, -0.232, -0.028)
H13: at (2.550, 0.805, -1.018); force (-1.067, -0.092, 0.211)
H14: at (1.675, 0.114, 0.323); force (-0.145, -0.270, 0.508)
H15: at (0.377, 0.772, -2.404); force (-0.032, -0.107, 0.394)
H16: at (-1.020, -1.069, -1.992); force (0.268, 0.063, 0.428)
H17: at (0.671, -2.096, 0.256); force (0.376, 0.231, -0.278)
H18: at (-2.338, -2.259, -0.195); force (0.889, -0.233, 0.909)
H19: at (-1.331, -3.373, 0.897); force (0.176, 0.048, 0.025)
H20: at (-0.624, -1.311, 2.169); force (0.492, -0.072, 0.555)
H21: at (-1.287, 0.689, 0.929); force (1.509, 1.751, -0.369)

O=C1N[C@@H](CCO)[C@H]1C1CCC1

Energy above the relaxed shape: 6.365 eV

O1: at (1.554, -1.774, -1.915); force (-1.525, 4.547, -0.788)
C2: at (1.198, -0.590, -1.646); force (-0.879, -1.317, 3.360)
N3: at (0.367, 0.615, -2.030); force (4.594, -5.992, 2.500)
C4: at (0.463, 1.302, -0.811); force (2.966, -0.380, 2.153)
C5: at (-0.953, 1.546, -0.160); force (3.593, 3.902, -1.520)
C6: at (-1.436, 2.755, -1.020); force (0.645, 0.723, -1.564)
O7: at (-1.539, 2.408, -2.502); force (8.284, 9.328, 1.741)
C8: at (1.294, 0.077, -0.180); force (0.366, 0.481, 1.059)
C9: at (0.739, -0.598, 1.185); force (-1.792, -1.502, -3.892)
C10: at (-0.669, -1.508, 1.094); force (0.218, 2.593, -2.352)
C11: at (-0.027, -2.556, 1.978); force (2.130, -0.548, -3.654)
C12: at (1.463, -1.912, 1.445); force (-3.565, 3.990, 12.727)
H13: at (0.012, 0.658, -2.879); force (-2.265, 1.456, -4.368)
H14: at (1.433, 2.097, -0.849); force (-3.573, -0.692, 0.243)
H15: at (-1.563, 0.666, -0.053); force (-0.162, -0.092, -0.190)
H16: at (-0.751, 2.125, 0.755); force (-0.294, -0.928, 0.400)
H17: at (-0.537, 3.633, -1.130); force (-3.019, -2.266, 1.156)
H18: at (-2.469, 2.976, -0.580); force (1.367, 0.840, -1.081)
H19: at (-2.108, 1.832, -2.425); force (-9.212, -9.360, 0.144)
H20: at (2.385, 0.323, 0.113); force (-1.511, -0.072, -0.757)
H21: at (0.555, 0.095, 1.997); force (0.803, 0.126, 0.106)
H22: at (-1.585, -0.905, 1.360); force (0.780, -1.018, 0.330)
H23: at (-0.818, -1.757, -0.010); force (0.327, -0.193, 1.448)
H24: at (-0.352, -2.442, 2.945); force (0.103, 0.481, 2.540)
H25: at (-0.130, -3.621, 1.709); force (-0.210, 0.515, -0.069)
H26: at (2.189, -1.872, 2.441); force (-1.237, -0.171, -2.889)
H27: at (1.781, -2.434, 0.750); force (3.070, -4.452, -6.785)